## Calculated bonds broken and formed (gas phase, 298.15 K, bond dissociation enthalpies in kJ/mol, machine-learned potential, ±2 kJ/mol)

C=CC(N)C(=O)NCNC(C)=O + hydrogen, [H][H] → ethylene, C=C + CC(=O)NCNC(=O)CN; broken C-C in C=CC(N)C(=O)NCNC(C)=O 360.9, H-H in hydrogen, [H][H] 435.4; formed C-H in ethylene, C=C 462.1, C-H in CC(=O)NCNC(=O)CN 357.8; ΔH 796.3 - 819.9 = -23.6 kJ/mol